Relaxed molecules, calculated positions (Å). Atoms in the order of the SMILES, hydrogens last

**NC1=C[C@H]1Oc1ccccc1**

atom x y z
N1 0.547 0.086 3.012
C2 1.338 -0.606 2.150
C3 2.215 -1.533 1.868
C4 1.794 -0.659 0.758
O5 0.929 -1.217 -0.230
C6 0.021 -0.369 -0.782
C7 -0.799 -0.910 -1.775
C8 -1.766 -0.125 -2.381
C9 -1.931 1.209 -2.012
C10 -1.111 1.743 -1.030
C11 -0.134 0.965 -0.409
H12 -0.224 0.568 2.583
H13 0.298 -0.395 3.859
H14 2.838 -2.357 2.155
H15 2.445 0.091 0.315
H16 -0.659 -1.945 -2.050
H17 -2.395 -0.556 -3.147
H18 -2.684 1.820 -2.487
H19 -1.222 2.779 -0.737
H20 0.503 1.407 0.344

Bonds of each atom but hydrogen, with their lengths:
N1: C2 1.359, H12 1.005, H13 1.005
C2: N1 1.359, C3 1.307, C4 1.466
C3: C2 1.307, C4 1.474, H14 1.072
C4: C2 1.466, C3 1.474, O5 1.427, H15 1.087
O5: C4 1.427, C6 1.360
C6: O5 1.360, C7 1.397, C11 1.394
C7: C6 1.397, C8 1.385, H16 1.080
C8: C7 1.385, C9 1.394, H17 1.081
C9: C8 1.394, C10 1.386, H18 1.080
C10: C9 1.386, C11 1.395, H19 1.082
C11: C6 1.394, C10 1.395, H20 1.081

Angles: N1–C2–C3 153°, N1–C2–C4 143°, C3–C2–C4 64°, C2–C3–C4 63°, C2–C4–C3 53°, C2–C4–O5 119°, C3–C4–O5 118°, C4–O5–C6 116°, O5–C6–C7 116°, O5–C6–C11 124°, C7–C6–C11 120°, C6–C7–C8 120°, C7–C8–C9 121°, C8–C9–C10 119°, C9–C10–C11 121°, C6–C11–C10 120°

**NC(=O)CSSCC(=O)O**

atom x y z
N1 1.411 -0.012 -1.885
C2 0.263 0.486 -2.404
O3 0.208 1.154 -3.417
C4 -0.980 0.114 -1.619
S5 -1.530 1.450 -0.514
S6 0.007 1.755 0.773
C7 -0.313 0.580 2.101
C8 0.178 -0.823 1.840
O9 0.714 -1.228 0.841
O10 -0.064 -1.607 2.902
H11 1.414 -0.397 -0.955
H12 2.272 0.311 -2.288
H13 -0.855 -0.805 -1.053
H14 -1.807 0.013 -2.321
H15 -1.379 0.547 2.320
H16 0.191 0.954 2.994
H17 0.268 -2.487 2.685

Bonds of each atom but hydrogen, with their lengths:
N1: C2 1.355, H11 1.007, H12 1.004
C2: N1 1.355, O3 1.215, C4 1.516
O3: C2 1.215
C4: C2 1.516, S5 1.819, H13 1.087, H14 1.089
S5: C4 1.819, S6 2.028
S6: S5 2.028, C7 1.802
C7: S6 1.802, C8 1.509, H15 1.089, H16 1.091
C8: C7 1.509, O9 1.204, O10 1.342
O9: C8 1.204
O10: C8 1.342, H17 0.965

Angles: N1–C2–O3 124°, N1–C2–C4 114°, O3–C2–C4 122°, C2–C4–S5 112°, C4–S5–S6 105°, S5–S6–C7 104°, S6–C7–C8 115°, C7–C8–O9 127°, C7–C8–O10 110°, O9–C8–O10 123°

**Nc1ccc(CC=C=Cc2ccc(Cl)cc2)cc1**

atom x y z
N1 1.524 3.448 3.265
C2 1.277 3.030 1.954
C3 0.804 3.925 0.996
C4 0.508 3.488 -0.291
C5 0.674 2.156 -0.658
C6 0.325 1.666 -2.041
C7 -0.997 0.935 -2.042
C8 -1.104 -0.360 -2.188
C9 -1.165 -1.668 -2.278
C10 -1.070 -2.579 -1.126
C11 -1.001 -2.103 0.187
C12 -0.901 -2.979 1.256
C13 -0.871 -4.349 1.015
Cl14 -0.744 -5.446 2.349
C15 -0.941 -4.847 -0.276
C16 -1.041 -3.957 -1.339
C17 1.143 1.265 0.308
C18 1.444 1.690 1.594
H19 2.195 2.882 3.756
H20 1.745 4.426 3.349
H21 0.666 4.966 1.259
H22 0.150 4.202 -1.021
H23 1.101 0.995 -2.409
H24 0.269 2.515 -2.725
H25 -1.890 1.525 -1.861
H26 -1.291 -2.127 -3.252
H27 -1.030 -1.037 0.369
H28 -0.852 -2.612 2.271
H29 -0.918 -5.914 -0.445
H30 -1.096 -4.341 -2.350
H31 1.277 0.222 0.049
H32 1.810 0.982 2.325

Bonds of each atom but hydrogen, with their lengths:
N1: C2 1.398, H19 1.006, H20 1.006
C2: N1 1.398, C3 1.394, C18 1.398
C3: C2 1.394, C4 1.391, H21 1.083
C4: C3 1.391, C5 1.392, H22 1.082
C5: C4 1.392, C6 1.508, C17 1.395
C6: C5 1.508, C7 1.511, H23 1.090, H24 1.092
C7: C6 1.511, C8 1.308, H25 1.085
C8: C7 1.308, C9 1.313
C9: C8 1.313, C10 1.472, H26 1.084
C10: C9 1.472, C11 1.398, C16 1.395
C11: C10 1.398, C12 1.386, H27 1.082
C12: C11 1.386, C13 1.391, H28 1.080
C13: C12 1.391, Cl14 1.732, C15 1.385
Cl14: C13 1.732
C15: C13 1.385, C16 1.390, H29 1.081
C16: C10 1.395, C15 1.390, H30 1.083
C17: C5 1.395, C18 1.387, H31 1.083
C18: C2 1.398, C17 1.387, H32 1.081

Angles: N1–C2–C3 121°, N1–C2–C18 120°, C3–C2–C18 119°, C2–C3–C4 120°, C3–C4–C5 121°, C4–C5–C6 122°, C4–C5–C17 118°, C6–C5–C17 120°, C5–C6–C7 111°, C6–C7–C8 123°, C7–C8–C9 177°, C8–C9–C10 124°, C9–C10–C11 122°, C9–C10–C16 120°, C11–C10–C16 119°, C10–C11–C12 121°, C11–C12–C13 119°, C12–C13–Cl14 119°, C12–C13–C15 121°, Cl14–C13–C15 120°, C13–C15–C16 119°, C10–C16–C15 121°, C5–C17–C18 121°, C2–C18–C17 120°

**CC(C)[C@@H]1CC[C@@H](F)CC1**

atom x y z
C1 2.493 1.146 0.150
C2 1.058 1.166 0.672
C3 1.082 1.246 2.196
C4 0.247 -0.039 0.172
C5 0.226 -0.123 -1.357
C6 -0.605 -1.297 -1.866
C7 -2.012 -1.222 -1.325
F8 -2.736 -2.329 -1.770
C9 -2.015 -1.197 0.183
C10 -1.189 -0.020 0.698
H11 2.988 0.215 0.435
H12 2.545 1.239 -0.932
H13 3.064 1.969 0.579
H14 0.568 2.069 0.289
H15 1.471 0.318 2.620
H16 1.732 2.057 2.523
H17 0.096 1.425 2.619
H18 0.737 -0.946 0.553
H19 -0.184 0.814 -1.750
H20 1.237 -0.210 -1.750
H21 -0.628 -1.311 -2.956
H22 -0.163 -2.239 -1.533
H23 -2.524 -0.339 -1.720
H24 -3.041 -1.142 0.550
H25 -1.588 -2.137 0.540
H26 -1.199 -0.034 1.787
H27 -1.661 0.921 0.392

Bonds of each atom but hydrogen, with their lengths:
C1: C2 1.527, H11 1.092, H12 1.087, H13 1.090
C2: C1 1.527, C3 1.526, C4 1.536, H14 1.096
C3: C2 1.526, H15 1.092, H16 1.090, H17 1.088
C4: C2 1.536, C5 1.531, C10 1.529, H18 1.099
C5: C4 1.531, C6 1.526, H19 1.096, H20 1.088
C6: C5 1.526, C7 1.509, H21 1.090, H22 1.093
C7: C6 1.509, F8 1.396, C9 1.508, H23 1.094
F8: C7 1.396
C9: C7 1.508, C10 1.527, H24 1.091, H25 1.092
C10: C4 1.529, C9 1.527, H26 1.089, H27 1.096

Angles: C1–C2–C3 109°, C1–C2–C4 112°, C3–C2–C4 112°, C2–C4–C5 112°, C2–C4–C10 112°, C5–C4–C10 109°, C4–C5–C6 113°, C5–C6–C7 110°, C6–C7–F8 109°, C6–C7–C9 111°, F8–C7–C9 109°, C7–C9–C10 110°, C4–C10–C9 112°